**Computed reaction energies (isolated molecules, 298.15 K, from a machine-learned potential, ±0.6 kcal/mol)**

| reaction | type | reaction enthalpy (kcal/mol) |
| --- | --- | --- |
| Fc1ncno1 + ClCl (chlorine) = Fc1nc(Cl)no1 + Cl (hydrogen chloride) | chlorination of the aromatic ring | -25.0 |
| Fc1ncno1 + O[N+](=O)[O-] (nitric acid) = O=[N+]([O-])c1noc(F)n1 + O (water) | nitration of the aromatic ring with nitric acid | -15.9 |
| Fc1nnc(CCC2CC3CCOCC3S2)o1 + C (methane) = CC1CC2CCOCC2S1 + CCc1nnc(F)o1 | exchange of groups with methane | 4.0 |
| Fc1nnc(CCC2CC3CCOCC3S2)o1 + ClCl (chlorine) = Fc1nnc(CCC2CC3CC(Cl)OCC3S2)o1 + Cl (hydrogen chloride) | chlorination of a saturated carbon | -32.7 |
| Fc1nnc[nH]1 + O[N+](=O)[O-] (nitric acid) = O=[N+]([O-])c1nnc(F)[nH]1 + O (water) | nitration of the aromatic ring with nitric acid | -21.5 |
| Fc1nnc[nH]1 + ClCl (chlorine) = Fc1nnc(Cl)[nH]1 + Cl (hydrogen chloride) | chlorination of the aromatic ring | -25.5 |
| Fc1nnoc1Br + Cl (hydrogen chloride) = Fc1nnoc1Cl + Br (hydrogen bromide) | exchange of bromine for chlorine | 1.3 |
| Fc1nsc(Br)n1 + Cl (hydrogen chloride) = Fc1nsc(Cl)n1 + Br (hydrogen bromide) | exchange of bromine for chlorine | 1.1 |